Conformers (calculated, isolated molecules, atoms numbered as in the SMILES, hydrogens last, from a machine-learned potential, ±0.004 eV):

CCc1nnc(NC(=O)[C@H]2C[C@@H]2S(C)(=O)=O)nc1B(O)O/C=N/O:

conformer: shape, energy above the lowest (eV)
1: C1-C2-C3-N4 -3°; N5-C6-N7-C8 176°; C6-N7-C8-O9 -171°; N7-C8-C10-C11 170°; C11-C12-S13-C14 75°; hydrogen bond O20-H···O15 1.90 Å, 0.000
2: C1-C2-C3-N4 -106°; N5-C6-N7-C8 165°; C6-N7-C8-O9 -169°; N7-C8-C10-C11 180°; C11-C12-S13-C14 77°; hydrogen bond O20-H···O16 1.86 Å, 0.187
3: C1-C2-C3-N4 9°; N5-C6-N7-C8 159°; C6-N7-C8-O9 -157°; N7-C8-C10-C11 -174°; C11-C12-S13-C14 -35°; hydrogen bond O20-H···N23 1.89 Å, 0.229
4: C1-C2-C3-N4 -61°; N5-C6-N7-C8 13°; C6-N7-C8-O9 -162°; N7-C8-C10-C11 162°; C11-C12-S13-C14 -147°, 0.270
5: C1-C2-C3-N4 -81°; N5-C6-N7-C8 -13°; C6-N7-C8-O9 178°; N7-C8-C10-C11 149°; C11-C12-S13-C14 86°, 0.351

CC(C)C(=O)CCC=O:

1: C1-C2-C4-O5 28°; C2-C4-C6-C7 -160°; C4-C6-C7-C8 69°; C6-C7-C8-O9 7°, 0.000
2: C1-C2-C4-O5 -7°; C2-C4-C6-C7 -148°; C4-C6-C7-C8 66°; C6-C7-C8-O9 1°, 0.011
3: C1-C2-C4-O5 134°; C2-C4-C6-C7 -159°; C4-C6-C7-C8 67°; C6-C7-C8-O9 6°, 0.038
4: C1-C2-C4-O5 -141°; C2-C4-C6-C7 170°; C4-C6-C7-C8 -180°; C6-C7-C8-O9 0°, 0.089

C#CCC(=O)/C=C\CC(N)=O:

1: C2-C3-C4-O5 -137°; C3-C4-C6-C7 -161°; C6-C7-C8-C9 -99°; C7-C8-C9-N10 88°; C8-C9-N10-H19 -7°; hydrogen bond N10-H···O5 2.05 Å, 0.000
2: C2-C3-C4-O5 126°; C3-C4-C6-C7 -157°; C6-C7-C8-C9 -98°; C7-C8-C9-N10 87°; C8-C9-N10-H19 -174°; hydrogen bond N10-H···O5 2.04 Å, 0.000
3: C2-C3-C4-O5 1°; C3-C4-C6-C7 159°; C6-C7-C8-C9 98°; C7-C8-C9-N10 -89°; C8-C9-N10-H19 174°; hydrogen bond N10-H···O5 2.04 Å, 0.029

c1cncc(CC[C@H]2CC[C@H]3CCCC[C@@H]4CCSC[C@]43C2)c1:

1: C4-C5-C6-C7 -111°; C5-C6-C7-C8 67°; C6-C7-C8-C9 83°; C7 on C8 axial; C12 on C11 equatorial; C20 on C21 axial; C16 on C21 equatorial; C15 on C16 equatorial; C22 on C21 axial; C11 on C21 equatorial, 0.000
2: C4-C5-C6-C7 -87°; C5-C6-C7-C8 -175°; C6-C7-C8-C9 171°; C7 on C8 axial; C12 on C11 equatorial; C20 on C21 axial; C16 on C21 equatorial; C15 on C16 equatorial; C22 on C21 axial; C11 on C21 equatorial, 0.001
3: C4-C5-C6-C7 112°; C5-C6-C7-C8 -55°; C6-C7-C8-C9 174°; C7 on C8 axial; C12 on C11 equatorial; C20 on C21 axial; C16 on C21 equatorial; C15 on C16 equatorial; C22 on C21 axial; C11 on C21 equatorial, 0.003
4: C4-C5-C6-C7 -67°; C5-C6-C7-C8 -56°; C6-C7-C8-C9 171°; C7 on C8 axial; C12 on C11 equatorial; C20 on C21 axial; C16 on C21 equatorial; C15 on C16 equatorial; C22 on C21 axial; C11 on C21 equatorial, 0.014
5: C4-C5-C6-C7 -99°; C5-C6-C7-C8 -179°; C6-C7-C8-C9 82°; C7 on C8 axial; C12 on C11 equatorial; C20 on C21 axial; C16 on C21 equatorial; C15 on C16 equatorial; C22 on C21 axial; C11 on C21 equatorial, 0.023

c1cncc(CC[C@H]2CC[C@H]3CCCC[C@@H]4CCSC[C@@]43C2)c1:

1: C4-C5-C6-C7 118°; C5-C6-C7-C8 -50°; C6-C7-C8-C9 -180°, 0.000
2: C4-C5-C6-C7 77°; C5-C6-C7-C8 60°; C6-C7-C8-C9 63°, 0.034
3: C4-C5-C6-C7 -88°; C5-C6-C7-C8 -172°; C6-C7-C8-C9 176°, 0.056
4: C4-C5-C6-C7 -93°; C5-C6-C7-C8 -178°; C6-C7-C8-C9 -61°, 0.091
5: C4-C5-C6-C7 113°; C5-C6-C7-C8 -68°; C6-C7-C8-C9 82°, 0.101

N#CN(Cc1cncnc1C=O)c1csnn1:

1: C2-N3-C4-C5 -92°; N3-C4-C5-C6 4°; N9-C10-C11-O12 176°; C2-N3-C13-C14 -7°, 0.000
2: C2-N3-C4-C5 -2°; N3-C4-C5-C6 -107°; N9-C10-C11-O12 -179°; C2-N3-C13-C14 1°, 0.023
3: C2-N3-C4-C5 -126°; N3-C4-C5-C6 -109°; N9-C10-C11-O12 -176°; C2-N3-C13-C14 15°, 0.025
4: C2-N3-C4-C5 74°; N3-C4-C5-C6 89°; N9-C10-C11-O12 168°; C2-N3-C13-C14 9°, 0.027